Bond dissociation enthalpy by substituent, computed (gas phase, 298.15 K, ±0.018 eV)

substituent,molecule,product,bond dissociation enthalpy (eV)
2-oxopropyl,CC(=O)CC[SiH3],CC(=O)C[CH][SiH3] + [H],4.244
4-methylphenyl,Cc1ccc(C[SiH3])cc1,Cc1ccc([CH][SiH3])cc1 + [H],3.809
vinyl,C=CC[SiH3],C=C[CH][SiH3] + [H],3.702
chloro,[SiH3]CCl,[SiH3][CH]Cl + [H],4.095
4-fluorophenyl,Fc1ccc(C[SiH3])cc1,Fc1ccc([CH][SiH3])cc1 + [H],3.824